Tautomeric equilibria (calculated, isolated molecules, 298.15 K, from a machine-learned potential, ±0.4 kcal/mol)

tautomer A	tautomer B	ΔH (A to B) (kcal/mol)	ΔG (A to B) (kcal/mol)
NC=C1CC1	N=CC1CC1	-13.8	-13.3
N=C(O)C1=CCCC1	NC(=O)C1=CCCC1	-10.0	-10.4
COCN=C(O)CCl	COCNC(=O)CCl	-13.7	-14.1
COCNC(O)=CCl	COCNC(=O)CCl	-22.6	-22.6
C=C(O)C(C)CCS	CC(=O)C(C)CCS	-11.1	-12.0
CC(O)=C(C)CCS	CC(=O)C(C)CCS	-9.3	-9.9